Geometry, computed (isolated molecules, Å, at the energy minimum)

54
C16H31O4PS2
H -3.3952 -1.8463 0.9722
H 5.4055 -0.8667 0.5446
H 1.5345 0.8977 1.4589
C 2.7789 -1.1564 -0.6405
H 2.0196 0.5411 3.6180
O -3.0385 -2.1486 -2.5114
C -3.2042 1.9440 -1.6141
C 2.8205 -1.3577 0.8725
H -3.8585 3.8081 -2.4349
H -1.0648 1.1608 1.5414
P -0.4277 -0.9187 -1.1921
H 5.1343 -1.6414 2.1231
H -0.0496 1.7093 3.5545
H -2.2734 0.2460 -0.0585
C 4.9887 -0.7246 1.5455
H -2.8457 2.3614 -0.6663
O 3.6240 -0.3723 1.5024
H 1.1415 -0.1636 4.9688
H 2.2338 -1.9934 -1.0855
H 0.7981 -1.9892 0.9195
H 2.1038 0.3182 -2.0716
C -0.4687 0.3383 1.9361
H 3.2167 -2.3506 1.1128
H -2.2355 -2.8888 0.0752
H -2.1919 3.3811 -2.8495
C 1.4100 -1.2393 1.4263
H 0.8060 -1.1741 -3.2526
H 3.7910 -1.1861 -1.0480
H 1.0332 2.4864 -0.2509
S 1.3167 -1.6923 3.1897
C 0.8119 0.1447 1.1243
C 2.1216 0.1739 -0.9909
C -0.1511 0.6305 3.4119
S -3.3825 -1.3876 -1.3441
H -0.6791 2.0707 -0.3071
C -3.1959 2.9863 -2.7022
H -0.9841 0.2999 4.0326
H -3.5414 2.5532 -3.6386
O -2.3079 0.9019 -2.0238
H 2.7385 0.9776 -0.5789
H 5.5152 0.0921 2.0313
C -0.1354 -0.6976 -2.9856
H 0.2806 2.0047 -1.7752
C 0.7038 0.3679 -0.4099
C -2.1097 -0.1075 -1.0828
O -4.6683 -0.7493 -1.2739
H -3.9982 -3.1840 -0.0408
C -3.2200 -2.4322 0.0734
H -0.9429 -1.2106 -3.5051
H -4.1993 1.5316 -1.4596
C 1.1390 -0.0390 3.8874
H -0.1244 0.3473 -3.2882
H -1.0739 -0.5698 1.8634
C 0.3003 1.8129 -0.7031

Structure: CCO[C@H]([P@@](C)[C@]1(C)CC[C@@H](OC)[C@H]2SCCC[C@@H]21)S(C)(=O)=O

22
C6H10BNO4
B -1.9371 0.8578 1.3689
C -0.8991 0.8503 0.1581
C -1.0362 0.2014 -2.1375
O -1.6310 1.5957 2.4629
H -1.6235 -0.4025 -2.8142
C 2.3736 -1.0849 0.8214
H 0.5834 -1.4072 -0.4587
H -0.8133 1.8751 -0.2235
O -1.4658 0.0185 -0.8586
H 0.1467 1.0312 -3.6216
C 0.4451 0.3949 0.6216
H 3.7240 -2.6072 0.8086
H -3.1434 -0.3077 0.4519
O -3.0881 0.1484 1.2968
N 2.8672 -2.2830 0.4002
H -2.3058 1.5395 3.1425
H 0.9464 1.0325 1.3413
H 2.3079 -2.9202 -0.1320
O 2.9905 -0.3625 1.5823
C -0.0526 0.9910 -2.5631
C 1.0440 -0.7371 0.2557
H 0.5670 1.5762 -1.9028

Structure: C=CO[C@H](/C=C/C(N)=O)B(O)O

22
C9H8N2S3
H -3.9898 -2.0188 -2.9903
H -0.0935 -0.1810 3.2841
N 0.1282 -0.1421 2.3032
C 3.2052 1.3261 0.9264
C 2.6391 2.5411 1.1931
S -2.9839 -1.5925 -0.8167
H -0.1688 -0.0327 -2.4628
C 2.3720 0.2423 1.3122
H 2.6220 -0.8025 1.2051
S 1.0882 2.3881 1.8946
H 0.2043 0.0168 -0.0723
C -3.1186 -1.5841 -2.5304
C -1.4623 -0.7877 -0.9074
C 1.1904 0.6604 1.8622
H 3.0602 3.5172 1.0220
N -0.6666 -0.4286 0.1805
H 4.1822 1.2107 0.4848
C -1.0911 -0.5312 -2.2022
H -1.9480 -0.8886 -4.2066
C -2.0509 -0.9934 -3.1381
S -2.2280 -1.3160 2.1609
C -0.8902 -0.6035 1.4979

Structure: S=C(Nc1cccs1)Nc1cccs1

42
C14H20F5NO2
H -1.5634 -1.6517 1.9534
O -3.2568 -0.1667 1.0267
H 2.9804 -1.1148 0.5177
H -2.4339 1.0160 -0.9794
C 2.0809 -1.0622 2.4678
C 1.0068 0.3408 -0.9195
C 2.4306 -0.4042 1.1381
C -4.3450 -0.7886 0.5706
C 0.9700 -2.0360 2.0708
H 1.6955 -0.3111 3.1593
H 1.4123 -2.9522 1.6796
F -4.5685 -0.5610 -0.7321
O 2.6893 1.8610 -1.6985
C 1.7211 1.7034 -0.9868
F -5.3913 -0.3581 1.2500
H 0.3246 -2.3095 2.9050
C 1.8336 -0.6067 -1.7975
H -0.5851 2.4896 -2.1703
H 1.7031 2.7310 0.8765
C -2.0163 -0.5226 0.3744
F 1.5991 -0.3987 -3.1165
H 2.9011 -0.5070 -1.6308
N -1.1273 -0.8917 1.4432
C 1.0425 -0.1150 0.5535
H 0.6261 0.7036 1.1448
H 1.5785 3.7695 -0.5461
C 0.1769 -1.3378 0.9478
H -0.6551 -0.5465 -1.9204
C -1.5541 0.6807 -0.4288
H -1.5503 1.3458 -3.0885
C -0.5953 1.4790 -2.5819
H 2.9262 -1.5561 2.9426
H 0.1967 1.4025 -3.3203
F -4.2742 -2.1212 0.7109
H 0.1661 2.8453 0.0289
H 3.0407 0.4943 1.2379
F 1.4897 -1.9089 -1.5652
H -2.2186 -1.3569 -0.3116
H 0.0553 -2.0190 0.1030
C 1.2433 2.8342 -0.1076
C -0.4522 0.4308 -1.4720
H -1.3030 1.4769 0.2714

Structure: CC(=O)[C@]1(C(F)F)[C@H](C)C[C@H](OC(F)(F)F)N[C@@H]2CCC[C@H]21

29
C13H15N
H -2.0989 -0.1515 1.8217
H 1.5523 3.1798 -2.2358
H -1.0038 2.6411 -1.4168
C -0.0938 0.8569 -0.4984
H -0.2249 1.2854 0.5015
C 2.1820 1.6466 -0.7778
C 1.0293 3.8139 -0.3395
H 3.0201 1.5188 -1.4589
H -2.1441 0.2549 -0.6977
C -1.5299 -2.0787 2.5698
H -1.0256 -0.6420 -1.7154
C 1.3466 0.3653 -0.6333
H -0.1525 1.5613 -2.5264
N 0.8818 4.6515 0.4450
C -0.4868 -2.5276 0.0386
H 1.6680 -0.2506 0.2039
H -1.9429 -1.8995 3.5526
C -1.0967 -1.3054 0.3152
C -1.6171 -1.0942 1.5930
H -0.8542 -4.0636 3.0388
C -0.1396 1.9878 -1.5206
C -0.9182 -3.2947 2.2820
H 1.4252 -0.2428 -1.5389
H 0.0766 -4.4604 0.7795
H 2.5880 1.9555 0.1829
H -0.0824 -2.7080 -0.9494
C 1.1956 2.7309 -1.3105
C -1.1574 -0.2136 -0.7181
C -0.3968 -3.5171 1.0131

Structure: N#C[C@H]1CC[C@H](Cc2ccccc2)C1

29
C13H15N
H -1.7534 1.9967 -0.3085
C 2.1014 -0.2187 -0.1488
C 3.3257 0.3449 0.2003
H -0.4832 -1.8175 1.1383
N 0.3041 -0.2894 -3.4157
H 4.5351 1.1290 1.7920
H -3.4903 0.1039 0.3327
H -0.1505 -1.4683 -0.5483
H -0.1055 1.4735 -0.6425
H -1.3966 0.4531 1.4728
C -0.5728 0.0874 -2.7612
C -1.3418 0.0303 0.4682
H -2.1574 -1.5838 -1.8106
H -3.5682 -0.5580 -1.9723
H -2.2161 1.2942 -2.4600
C -1.1376 1.1362 -0.5688
H 1.9051 -0.4852 -1.1800
C 1.3930 -0.0930 2.1411
H 4.0755 0.5101 -0.5608
H 0.6440 -0.2702 2.9036
C -2.5957 -0.6400 -1.4930
C 1.1213 -0.4432 0.8171
H 2.8100 0.7311 3.5236
C 2.6136 0.4702 2.4929
C -0.2189 -1.0166 0.4436
C -1.6653 0.5399 -1.9002
H -2.8775 -1.5408 0.4867
C -2.6824 -0.5678 0.0370
C 3.5845 0.6920 1.5206

Structure: N#C[C@H]1CC[C@@H](Cc2ccccc2)C1